Calculated reaction energies (isolated molecules, 298.15 K, ±3 kJ/mol)

reaction: heat of reaction (kJ/mol); ΔG (kJ/mol)
FC(Cl)Oc1nnno1 + hydrogen chloride (Cl) ⇌ FCOc1nnno1 + chlorine (ClCl): 113.0; 110.4
FC(F)(F)N1C=CCC1 + hydrogen bromide (Br) ⇌ FC(F)(F)N1CCC(Br)C1: -53.0; -7.7
CS(=O)C1=CC(B(O)O)CCC1 ⇌ C=C(C=CB(O)O)S(C)=O + ethylene (C=C): 159.1; 103.9